# Bonds broken and formed, calculated (gas phase, 298.15 K, bond dissociation enthalpies in kJ/mol, ±2 kJ/mol)

CC1CC(CC(=O)O)NCC1N + Br → O=C(O)Br + CC1CC(C)C(N)CN1: ΔH 46.2 kJ/mol
  broken: C-C in CC1CC(CC(=O)O)NCC1N 397.0, Br-H in Br 364.7
  formed: C-Br in O=C(O)Br 287.7, C-H in CC1CC(C)C(N)CN1 427.8